## Calculated conformers (isolated molecules, atoms numbered as in the SMILES, hydrogens last, ±0.1 kcal/mol)

### O=C(O)c1ncc2c(O)onc2n1

conformer	shape	energy above the lowest (kcal/mol)
1	O1-C2-O3-H14 -180°; O1-C2-C4-N5 -1°; C7-C8-O9-H16 180°; hydrogen bond O3-H···N13 1.98 Å	0.00
2	O1-C2-O3-H14 -180°; O1-C2-C4-N5 179°; C7-C8-O9-H16 180°; hydrogen bond O3-H···N5 1.95 Å	0.89
3	O1-C2-O3-H14 -180°; O1-C2-C4-N5 0°; C7-C8-O9-H16 1°; hydrogen bond O3-H···N13 1.98 Å	2.30
4	O1-C2-O3-H14 0°; O1-C2-C4-N5 0°; C7-C8-O9-H16 180°	2.87
5	O1-C2-O3-H14 -180°; O1-C2-C4-N5 180°; C7-C8-O9-H16 1°; hydrogen bond O3-H···N5 1.95 Å	3.62

### O=C(O)c1ncc2ccccc2n1

conformer	shape	energy above the lowest (kcal/mol)
1	O1-C2-O3-H14 180°; O1-C2-C4-N5 0°; hydrogen bond O3-H···N13 1.98 Å	0.00
2	O1-C2-O3-H14 -180°; O1-C2-C4-N5 179°; hydrogen bond O3-H···N5 1.96 Å	0.16
3	O1-C2-O3-H14 0°; O1-C2-C4-N5 0°	2.70
4	O1-C2-O3-H14 0°; O1-C2-C4-N5 179°	2.91

### O=C(O)c1ncc2nc[nH]c2n1

conformer	shape	energy above the lowest (kcal/mol)
1	O1-C2-O3-H13 -180°; O1-C2-C4-N5 -180°; hydrogen bond O3-H···N5 1.96 Å	0.00
2	O1-C2-O3-H13 180°; O1-C2-C4-N5 0°; hydrogen bond O3-H···N12 1.99 Å	2.05
3	O1-C2-O3-H13 0°; O1-C2-C4-N5 -179°	3.24
4	O1-C2-O3-H13 0°; O1-C2-C4-N5 1°	3.53

### O=C(O)c1nccc(Cl)c1F

conformer	shape	energy above the lowest (kcal/mol)
1	O1-C2-O3-H12 180°; O1-C2-C4-N5 -180°; hydrogen bond O3-H···N5 1.96 Å	0.00
2	O1-C2-O3-H12 0°; O1-C2-C4-N5 -179°	3.23
3	O1-C2-O3-H12 1°; O1-C2-C4-N5 37°	3.70
4	O1-C2-O3-H12 -180°; O1-C2-C4-N5 0°	6.97

### O=C(O)c1nccc2ncccc12

conformer	shape	energy above the lowest (kcal/mol)
1	O1-C2-O3-H14 180°; O1-C2-C4-N5 -180°; hydrogen bond O3-H···N5 1.90 Å	0.00
2	O1-C2-O3-H14 0°; O1-C2-C4-N5 -179°	4.98
3	O1-C2-O3-H14 1°; O1-C2-C4-N5 -45°	7.23

### O=C(O)c1ncn(C(=O)CC2(F)CCNCC2)n1

conformer	shape	energy above the lowest (kcal/mol)
1	O1-C2-O3-H19 0°; O1-C2-C4-N5 1°; C6-N7-C8-O9 -3°; N7-C8-C10-C11 -98°; C8-C10-C11-F12 177°; C10 on C11 equatorial; F12 on C11 axial	0.00
2	O1-C2-O3-H19 0°; O1-C2-C4-N5 178°; C6-N7-C8-O9 0°; N7-C8-C10-C11 180°; C8-C10-C11-F12 -180°; C10 on C11 equatorial; F12 on C11 axial	0.42
3	O1-C2-O3-H19 -179°; O1-C2-C4-N5 3°; C6-N7-C8-O9 -4°; N7-C8-C10-C11 -96°; C8-C10-C11-F12 54°; C10 on C11 equatorial; F12 on C11 axial; hydrogen bond O3-H···N18 2.12 Å	0.64
4	O1-C2-O3-H19 0°; O1-C2-C4-N5 -176°; C6-N7-C8-O9 -2°; N7-C8-C10-C11 -98°; C8-C10-C11-F12 178°; C10 on C11 equatorial; F12 on C11 axial	0.91
5	O1-C2-O3-H19 0°; O1-C2-C4-N5 178°; C6-N7-C8-O9 -6°; N7-C8-C10-C11 -99°; C8-C10-C11-F12 49°; C10 on C11 axial; F12 on C11 equatorial	1.24